# Conformers, computed (isolated molecules, atoms numbered as in the SMILES, hydrogens last, ±0.4 kJ/mol)

## C#C[C@H](CN)COC(C)=O

conformer,shape,relative energy (kJ/mol)
1,C2-C3-C4-N5 174°; C3-C4-N5-H15 -56°; C2-C3-C6-O7 61°; C3-C6-O7-C8 102°; C6-O7-C8-C9 -178°; hydrogen bond N5-H···O10 2.21 Å,0.00
2,C2-C3-C4-N5 -63°; C3-C4-N5-H15 66°; C2-C3-C6-O7 -60°; C3-C6-O7-C8 -78°; C6-O7-C8-C9 179°,0.23
3,C2-C3-C4-N5 -60°; C3-C4-N5-H15 53°; C2-C3-C6-O7 -176°; C3-C6-O7-C8 -178°; C6-O7-C8-C9 -179°,1.07
4,C2-C3-C4-N5 64°; C3-C4-N5-H15 177°; C2-C3-C6-O7 -177°; C3-C6-O7-C8 83°; C6-O7-C8-C9 -180°,1.31
5,C2-C3-C4-N5 57°; C3-C4-N5-H15 -57°; C2-C3-C6-O7 -60°; C3-C6-O7-C8 -79°; C6-O7-C8-C9 178°,1.48

## C#C[C@H](CN)COC(F)(F)F

conformer,shape,relative energy (kJ/mol)
1,C2-C3-C4-N5 -59°; C3-C4-N5-H16 -170°; C2-C3-C6-O7 -176°; C3-C6-O7-C8 103°; C6-O7-C8-F9 -57°,0.00
2,C2-C3-C4-N5 59°; C3-C4-N5-H16 63°; C2-C3-C6-O7 -174°; C3-C6-O7-C8 180°; C6-O7-C8-F9 61°,1.00
3,C2-C3-C4-N5 -64°; C3-C4-N5-H16 -176°; C2-C3-C6-O7 -68°; C3-C6-O7-C8 171°; C6-O7-C8-F9 57°,2.51
4,C2-C3-C4-N5 -178°; C3-C4-N5-H16 -156°; C2-C3-C6-O7 70°; C3-C6-O7-C8 -177°; C6-O7-C8-F9 61°,3.13
5,C2-C3-C4-N5 59°; C3-C4-N5-H16 59°; C2-C3-C6-O7 65°; C3-C6-O7-C8 -174°; C6-O7-C8-F9 -59°,5.16

19
C#C[C@H](CN)COC(F)(F)F conformer 1, 0.00 kJ/mol
C 1.939 -1.795 1.640
C 1.214 -0.948 1.181
C 0.304 0.042 0.602
C -1.116 -0.140 1.147
N -1.607 -1.475 0.833
C 0.341 -0.086 -0.918
O -0.476 0.940 -1.516
C 0.190 1.973 -2.033
F 0.988 2.578 -1.138
F -0.684 2.860 -2.472
F 0.978 1.621 -3.055
H 2.590 -2.526 2.050
H 0.655 1.039 0.875
H -1.102 0.089 2.217
H -1.760 0.588 0.657
H -2.591 -1.549 1.045
H -1.125 -2.165 1.394
H 1.360 -0.017 -1.291
H -0.099 -1.030 -1.219

19
C#C[C@H](CN)COC(F)(F)F conformer 2, 1.00 kJ/mol
C -0.422 -1.598 2.672
C -0.191 -1.193 1.560
C 0.116 -0.661 0.233
C 1.531 -0.053 0.203
N 2.608 -0.961 0.545
C -0.942 0.364 -0.141
O -0.681 0.749 -1.502
C -1.528 1.653 -2.005
F -1.512 2.805 -1.325
F -2.797 1.225 -2.001
F -1.179 1.902 -3.254
H -0.638 -1.966 3.644
H 0.072 -1.478 -0.493
H 1.711 0.344 -0.794
H 1.555 0.789 0.898
H 2.668 -1.715 -0.126
H 2.441 -1.381 1.450
H -1.941 -0.061 -0.070
H -0.870 1.238 0.506

19
C#C[C@H](CN)COC(F)(F)F conformer 3, 2.51 kJ/mol
C -2.138 -0.198 1.771
C -1.391 -0.453 0.860
C -0.440 -0.778 -0.205
C 0.482 -1.920 0.229
N 1.295 -1.501 1.364
C 0.379 0.440 -0.600
O -0.525 1.361 -1.233
C -0.013 2.569 -1.484
F 1.084 2.511 -2.253
F -0.924 3.287 -2.115
F 0.340 3.224 -0.372
H -2.813 0.038 2.556
H -1.000 -1.104 -1.084
H 1.150 -2.157 -0.600
H -0.134 -2.803 0.422
H 1.957 -2.223 1.613
H 0.703 -1.350 2.172
H 0.836 0.901 0.271
H 1.153 0.155 -1.311

19
C#C[C@H](CN)COC(F)(F)F conformer 4, 3.13 kJ/mol
C 2.888 -0.590 1.134
C 1.987 0.002 0.595
C 0.880 0.720 -0.036
C -0.026 1.355 1.028
N -1.152 2.033 0.391
C 0.100 -0.174 -0.983
O -0.611 -1.137 -0.182
C -1.307 -2.042 -0.874
F -0.537 -2.789 -1.672
F -2.237 -1.481 -1.661
F -1.919 -2.842 -0.020
H 3.683 -1.114 1.603
H 1.284 1.526 -0.653
H -0.324 0.581 1.739
H 0.564 2.089 1.572
H -1.515 2.753 0.998
H -1.911 1.383 0.232
H -0.617 0.422 -1.545
H 0.770 -0.695 -1.665

## C#C[C@H](CN)Cc1ccc(C#N)cc1

conformer,shape,relative energy (kJ/mol)
1,C2-C3-C4-N5 -65°; C3-C4-N5-H19 -178°; C2-C3-C6-C7 -176°; C3-C6-C7-C8 81°,0.00
2,C2-C3-C4-N5 177°; C3-C4-N5-H19 -71°; C2-C3-C6-C7 65°; C3-C6-C7-C8 92°,2.39
3,C2-C3-C4-N5 62°; C3-C4-N5-H19 -64°; C2-C3-C6-C7 -62°; C3-C6-C7-C8 -81°,4.20
4,C2-C3-C4-N5 171°; C3-C4-N5-H19 -78°; C2-C3-C6-C7 -67°; C3-C6-C7-C8 95°,4.48
5,C2-C3-C4-N5 62°; C3-C4-N5-H19 -66°; C2-C3-C6-C7 -174°; C3-C6-C7-C8 -108°,4.71

## C#C[C@H](CN)Cc1ccc(Cl)cc1

conformer,shape,relative energy (kJ/mol)
1,C2-C3-C4-N5 -64°; C3-C4-N5-H18 65°; C2-C3-C6-C7 -176°; C3-C6-C7-C8 -97°,0.00
2,C2-C3-C4-N5 176°; C3-C4-N5-H18 172°; C2-C3-C6-C7 65°; C3-C6-C7-C8 -87°,3.13
3,C2-C3-C4-N5 57°; C3-C4-N5-H18 -57°; C2-C3-C6-C7 -64°; C3-C6-C7-C8 94°,3.19
4,C2-C3-C4-N5 61°; C3-C4-N5-H18 176°; C2-C3-C6-C7 -174°; C3-C6-C7-C8 -107°,3.76
5,C2-C3-C4-N5 62°; C3-C4-N5-H18 -64°; C2-C3-C6-C7 -63°; C3-C6-C7-C8 -80°,4.15